Effects of one substituent (calculated, gas phase, 298.15 K, from a machine-learned potential, ±0.5 kcal/mol):

Bond dissociation enthalpy

{"substituent": "dimethylphosphoryl", "molecule": "CSc1cccnc1P(C)(C)=O", "product": "CSc1c[c]cnc1P(C)(C)=O + [H]", "bond_dissociation_enthalpy_kcal_per_mol": 112.9}
{"substituent": "H", "molecule": "CSc1cccnc1", "product": "CSc1c[c]cnc1 + [H]", "bond_dissociation_enthalpy_kcal_per_mol": 112.9}
{"substituent": "ethyl", "molecule": "CCc1ncccc1SC", "product": "CCc1nc[c]cc1SC + [H]", "bond_dissociation_enthalpy_kcal_per_mol": 113.1}
{"substituent": "methoxycarbonyl", "molecule": "COC(=O)c1ncccc1SC", "product": "COC(=O)c1nc[c]cc1SC + [H]", "bond_dissociation_enthalpy_kcal_per_mol": 113.1}
{"substituent": "isopropyl", "molecule": "CSc1cccnc1C(C)C", "product": "CSc1c[c]cnc1C(C)C + [H]", "bond_dissociation_enthalpy_kcal_per_mol": 113.1}
{"substituent": "methyl", "molecule": "CSc1cccnc1C", "product": "CSc1c[c]cnc1C + [H]", "bond_dissociation_enthalpy_kcal_per_mol": 113.1}
{"substituent": "4-methoxyphenyl", "molecule": "COc1ccc(-c2ncccc2SC)cc1", "product": "COc1ccc(-c2nc[c]cc2SC)cc1 + [H]", "bond_dissociation_enthalpy_kcal_per_mol": 113.1}
{"substituent": "ethynyl", "molecule": "C#Cc1ncccc1SC", "product": "C#Cc1nc[c]cc1SC + [H]", "bond_dissociation_enthalpy_kcal_per_mol": 113.2}
{"substituent": "aminomethyl", "molecule": "CSc1cccnc1CN", "product": "CSc1c[c]cnc1CN + [H]", "bond_dissociation_enthalpy_kcal_per_mol": 113.3}
{"substituent": "carbamoyl", "molecule": "CSc1cccnc1C(N)=O", "product": "CSc1c[c]cnc1C(N)=O + [H]", "bond_dissociation_enthalpy_kcal_per_mol": 113.3}
{"substituent": "peroxycarboxy", "molecule": "CSc1cccnc1C(=O)OO", "product": "CSc1c[c]cnc1C(=O)OO + [H]", "bond_dissociation_enthalpy_kcal_per_mol": 113.4}
{"substituent": "4-nitrophenyl", "molecule": "CSc1cccnc1-c1ccc([N+](=O)[O-])cc1", "product": "CSc1c[c]cnc1-c1ccc([N+](=O)[O-])cc1 + [H]", "bond_dissociation_enthalpy_kcal_per_mol": 113.4}
{"substituent": "trifluoromethyl", "molecule": "CSc1cccnc1C(F)(F)F", "product": "CSc1c[c]cnc1C(F)(F)F + [H]", "bond_dissociation_enthalpy_kcal_per_mol": 113.4}
{"substituent": "cyclopropyl", "molecule": "CSc1cccnc1C1CC1", "product": "CSc1c[c]cnc1C1CC1 + [H]", "bond_dissociation_enthalpy_kcal_per_mol": 113.4}
{"substituent": "bromo", "molecule": "CSc1cccnc1Br", "product": "CSc1c[c]cnc1Br + [H]", "bond_dissociation_enthalpy_kcal_per_mol": 113.7}
{"substituent": "methylthio", "molecule": "CSc1cccnc1SC", "product": "CSc1c[c]cnc1SC + [H]", "bond_dissociation_enthalpy_kcal_per_mol": 113.8}
{"substituent": "carboxy", "molecule": "CSc1cccnc1C(=O)O", "product": "CSc1c[c]cnc1C(=O)O + [H]", "bond_dissociation_enthalpy_kcal_per_mol": 113.8}
{"substituent": "dimethylamino", "molecule": "CSc1cccnc1N(C)C", "product": "CSc1c[c]cnc1N(C)C + [H]", "bond_dissociation_enthalpy_kcal_per_mol": 113.9}
{"substituent": "methylsulfonyloxy", "molecule": "CSc1cccnc1OS(C)(=O)=O", "product": "CSc1c[c]cnc1OS(C)(=O)=O + [H]", "bond_dissociation_enthalpy_kcal_per_mol": 114.2}
{"substituent": "acetamido", "molecule": "CSc1cccnc1NC(C)=O", "product": "CSc1c[c]cnc1NC(C)=O + [H]", "bond_dissociation_enthalpy_kcal_per_mol": 114.3}

{"substituent": "phenyl", "molecule": "NC(CCO)C(=O)NCc1ccccc1", "product": "NC(CCO)C(=O)N[CH]c1ccccc1 + [H]", "bond_dissociation_enthalpy_kcal_per_mol": 82.3}
{"substituent": "dihydroxyboryl", "molecule": "NC(CCO)C(=O)NCB(O)O", "product": "NC(CCO)C(=O)N[CH]B(O)O + [H]", "bond_dissociation_enthalpy_kcal_per_mol": 85.1}
{"substituent": "mercapto", "molecule": "NC(CCO)C(=O)NCS", "product": "NC(CCO)C(=O)N[CH]S + [H]", "bond_dissociation_enthalpy_kcal_per_mol": 92.5}
{"substituent": "H", "molecule": "CNC(=O)C(N)CCO", "product": "[CH2]NC(=O)C(N)CCO + [H]", "bond_dissociation_enthalpy_kcal_per_mol": 92.8}
{"substituent": "phenoxy", "molecule": "NC(CCO)C(=O)NCOc1ccccc1", "product": "NC(CCO)C(=O)N[CH]Oc1ccccc1 + [H]", "bond_dissociation_enthalpy_kcal_per_mol": 96.5}
{"substituent": "hydroxy", "molecule": "NC(CCO)C(=O)NCO", "product": "NC(CCO)C(=O)N[CH]O + [H]", "bond_dissociation_enthalpy_kcal_per_mol": 97.9}

Hydrolysis of the C(=O)-O bond with O

{"substituent": "formyl", "molecule": "CC(=O)NCNC(=O)OCC=O", "product": "CC(=O)NCNC(=O)O + O=CCO", "reaction_enthalpy_kcal_per_mol": 0.5}
{"substituent": "bromo", "molecule": "CC(=O)NCNC(=O)OCBr", "product": "CC(=O)NCNC(=O)O + OCBr", "reaction_enthalpy_kcal_per_mol": 1.1}
{"substituent": "methoxy", "molecule": "COCOC(=O)NCNC(C)=O", "product": "CC(=O)NCNC(=O)O + COCO", "reaction_enthalpy_kcal_per_mol": 1.1}
{"substituent": "nitro", "molecule": "CC(=O)NCNC(=O)OC[N+](=O)[O-]", "product": "CC(=O)NCNC(=O)O + O=[N+]([O-])CO", "reaction_enthalpy_kcal_per_mol": 1.2}
{"substituent": "methylthio", "molecule": "CSCOC(=O)NCNC(C)=O", "product": "CC(=O)NCNC(=O)O + CSCO", "reaction_enthalpy_kcal_per_mol": 1.2}
{"substituent": "carbamoyl", "molecule": "CC(=O)NCNC(=O)OCC(N)=O", "product": "CC(=O)NCNC(=O)O + NC(=O)CO", "reaction_enthalpy_kcal_per_mol": 1.6}
{"substituent": "aminomethyl", "molecule": "CC(=O)NCNC(=O)OCCN", "product": "CC(=O)NCNC(=O)O + NCCO", "reaction_enthalpy_kcal_per_mol": 2.3}
{"substituent": "acetamido", "molecule": "CC(=O)NCNC(=O)OCNC(C)=O", "product": "CC(=O)NCNC(=O)O + CC(=O)NCO", "reaction_enthalpy_kcal_per_mol": 2.3}
{"substituent": "cyano", "molecule": "CC(=O)NCNC(=O)OCC#N", "product": "CC(=O)NCNC(=O)O + N#CCO", "reaction_enthalpy_kcal_per_mol": 2.5}
{"substituent": "ethynyl", "molecule": "C#CCOC(=O)NCNC(C)=O", "product": "C#CCO + CC(=O)NCNC(=O)O", "reaction_enthalpy_kcal_per_mol": 2.6}
{"substituent": "mercapto", "molecule": "CC(=O)NCNC(=O)OCS", "product": "CC(=O)NCNC(=O)O + OCS", "reaction_enthalpy_kcal_per_mol": 2.9}
{"substituent": "hydroxymethyl", "molecule": "CC(=O)NCNC(=O)OCCO", "product": "CC(=O)NCNC(=O)O + OCCO", "reaction_enthalpy_kcal_per_mol": 3.1}
{"substituent": "vinyl", "molecule": "C=CCOC(=O)NCNC(C)=O", "product": "C=CCO + CC(=O)NCNC(=O)O", "reaction_enthalpy_kcal_per_mol": 3.4}
{"substituent": "amino", "molecule": "CC(=O)NCNC(=O)OCN", "product": "CC(=O)NCNC(=O)O + NCO", "reaction_enthalpy_kcal_per_mol": 3.5}
{"substituent": "hydroxy", "molecule": "CC(=O)NCNC(=O)OCO", "product": "CC(=O)NCNC(=O)O + OCO", "reaction_enthalpy_kcal_per_mol": 3.6}
{"substituent": "dimethylamino", "molecule": "CC(=O)NCNC(=O)OCN(C)C", "product": "CC(=O)NCNC(=O)O + CN(C)CO", "reaction_enthalpy_kcal_per_mol": 3.7}
{"substituent": "phenyl", "molecule": "CC(=O)NCNC(=O)OCc1ccccc1", "product": "CC(=O)NCNC(=O)O + OCc1ccccc1", "reaction_enthalpy_kcal_per_mol": 3.9}
{"substituent": "ethyl", "molecule": "CCCOC(=O)NCNC(C)=O", "product": "CC(=O)NCNC(=O)O + CCCO", "reaction_enthalpy_kcal_per_mol": 4.3}
{"substituent": "isopropyl", "molecule": "CC(=O)NCNC(=O)OCC(C)C", "product": "CC(=O)NCNC(=O)O + CC(C)CO", "reaction_enthalpy_kcal_per_mol": 4.5}
{"substituent": "tert-butyl", "molecule": "CC(=O)NCNC(=O)OCC(C)(C)C", "product": "CC(=O)NCNC(=O)O + CC(C)(C)CO", "reaction_enthalpy_kcal_per_mol": 4.6}